Reaction enthalpies from bond strengths, computed (isolated molecules, 298.15 K, bond dissociation enthalpies in kcal/mol, from a machine-learned potential, ±0.6 kcal/mol)

COC(=O)c1cc(OC(C)=O)no1 + ammonia (N) -> CC(=O)Oc1cc(C(N)=O)on1 + methanol (CO): ΔH 1.0 kcal/mol
  broken: C-O in COC(=O)c1cc(OC(C)=O)no1 101.3, N-H in ammonia (N) 107.2
  formed: C-N in CC(=O)Oc1cc(C(N)=O)on1 102.8, O-H in methanol (CO) 104.7